**Computed enthalpies of isomers of C9H12BN (gas phase, 298.15 K, from a machine-learned potential, ±2 kJ/mol)**

isomer	relative enthalpy (kJ/mol)
C=C(C)CBc1ccncc1	0
C=CCCBc1ccncc1	20
B(Cc1ccncc1)C1CC1	21
B(CC1CC1)c1ccncc1	48